**Enthalpies of isomers (computed, isolated molecules, 298.15 K)**

C12H17F5N4O2S (±1.4 kJ/mol)

| isomer | enthalpy above the lowest of these (kJ/mol) |
| --- | --- |
| C[C@@H]1CC[C@@H](C(F)F)N[C@H](Sc2nc(C(F)(F)F)no2)C[C@H]1NO | 25 |
| C[C@@H]1CC[C@@H](C(F)F)N[C@@H](Sc2nc(C(F)(F)F)no2)C[C@H]1NO | 22 |
| C[C@@H]1CC[C@@H](C(F)F)N[C@@H](Sc2nc(C(F)(F)F)no2)C[C@@H]1NO | 9 |
| C[C@@H]1CC[C@H](C(F)F)N[C@@H](Sc2nc(C(F)(F)F)no2)C[C@@H]1NO | 0 |

C13H14N4O2S (±1.3 kJ/mol)

| isomer | enthalpy above the lowest of these (kJ/mol) |
| --- | --- |
| O=C(O)/C(=N\[C@@H]1CCCNC1)c1cnnc2sccc12 | 5 |
| O=C(O)/C(=N/[C@@H]1CCCNC1)c1cnnc2sccc12 | 0 |

C14H22N2O6S (±1.4 kJ/mol)

| isomer | enthalpy above the lowest of these (kJ/mol) |
| --- | --- |
| CC[C@@](C)(CO)[C@](OC)(c1ccc(C)cc1[N+](=O)[O-])S(N)(=O)=O | 6 |
| CC[C@@](C)(CO)[C@@](OC)(c1ccc(C)cc1[N+](=O)[O-])S(N)(=O)=O | 0 |

C9H10N2O2 (±2 kJ/mol)

| isomer | enthalpy above the lowest of these (kJ/mol) |
| --- | --- |
| C=Cc1cc(CN)nc(C(=O)O)c1 | 56 |
| CC(=O)Nc1ccnc(C(C)=O)c1 | 10 |
| CC(=O)Nc1cc(C(C)=O)ccn1 | 0 |

C5H8N2O4 (±0.9 kJ/mol)

| isomer | enthalpy above the lowest of these (kJ/mol) |
| --- | --- |
| CC(=O)OC/C(=N/O)C(N)=O | 7 |
| CC(=O)OC/C(=N\O)C(N)=O | 0 |

C6H9NO3 (±0.8 kJ/mol)

| isomer | enthalpy above the lowest of these (kJ/mol) |
| --- | --- |
| C=C/C(CCC(=O)O)=N\O | 3 |
| C=C/C(CCC(=O)O)=N/O | 0 |

C16H20O (±1.1 kJ/mol)

| isomer | enthalpy above the lowest of these (kJ/mol) |
| --- | --- |
| C=CC[C@@H](C=C)OC/C=C\c1ccc(C)cc1 | 2 |
| C=CC[C@@H](C=C)OC/C=C/c1ccc(C)cc1 | 0 |

C9H19N3O (±2 kJ/mol)

| isomer | enthalpy above the lowest of these (kJ/mol) |
| --- | --- |
| CN(C)[C@@H]1CCN(N(C)C)C(=O)C1 | 172 |
| CC(=O)NN1CCC(N(C)C)CC1 | 138 |
| CC(=O)NN1CCN(C(C)C)CC1 | 123 |
| NC[C@@H]1CCN[C@@H]2CCOCN[C@@H]12 | 106 |
| CC(C)(C)N1CCN(C(N)=O)CC1 | 0 |